Geometry, calculated (gas phase, Å, at the energy minimum):

C=C[C@@H](Br)C[C@H](C=C)[S@](C)=O, C8H13BrOS:

24
C=C[C@@H](Br)C[C@H](C=C)[S@](C)=O
H 1.681 1.043 0.577
C -1.022 0.189 0.193
H 3.302 -0.739 0.156
C 0.134 0.324 -0.798
H -3.140 -1.013 1.568
H 2.219 1.773 -2.141
C 1.305 1.860 -2.724
H 0.043 -0.424 -1.589
C 2.352 -0.719 -0.358
H 1.302 2.786 -3.293
H -0.082 -1.357 1.381
H -2.740 -1.528 3.924
H 1.184 1.008 -3.392
C 1.464 0.249 -0.130
Br -1.298 -2.603 -0.375
S -0.102 1.947 -1.616
C -1.046 -1.139 0.928
O 0.208 2.986 -0.602
C -1.927 -1.502 3.214
C -2.140 -1.219 1.930
H -0.933 -1.717 3.583
H -0.933 0.980 0.944
H -1.974 0.334 -0.324
H 2.144 -1.520 -1.056

Rotational constants (GHz): 1.035, 0.374, 0.337

C=C[C@@H](Br)C[C@H](C=C)c1ccc(F)cc1, C13H14BrF:

29
C=C[C@@H](Br)C[C@H](C=C)c1ccc(F)cc1
C -0.792 0.211 -0.397
F -4.461 1.174 1.196
H -2.690 2.907 0.481
H 2.639 -2.155 0.890
H 0.676 0.026 1.826
H 2.398 1.649 -2.177
C -1.695 -0.787 -0.038
C 1.597 -0.277 1.334
H 2.665 0.042 -0.492
C -2.941 -0.474 0.500
H -0.089 0.084 -3.053
C -2.395 1.879 0.331
C -1.160 1.544 -0.210
H 0.611 -1.227 -1.049
C 0.860 -2.569 1.932
H -1.422 -1.825 -0.177
H 1.696 1.412 0.028
C -3.263 0.858 0.677
C 1.606 1.273 -2.809
C 1.750 -1.756 1.366
C 0.684 0.419 -2.369
H -0.025 -2.177 2.416
C 0.567 -0.136 -0.973
H -3.649 -1.240 0.777
Br 3.021 0.509 2.447
H 0.998 -3.640 1.932
H -0.478 2.333 -0.500
C 1.705 0.325 -0.057
H 1.589 1.619 -3.833

Rotational constants (GHz): 0.590, 0.251, 0.220

C=C[C@@H](Br)C[C@@H](C=C)c1ccc(N)cc1, C13H16BrN:

31
C=C[C@@H](Br)C[C@@H](C=C)c1ccc(N)cc1
H 0.292 -2.249 3.121
C -1.447 0.626 -0.133
H -1.010 2.575 -0.965
H 3.601 3.440 -0.871
C 0.734 -2.903 1.125
C 2.923 2.740 -0.405
H 3.340 1.822 -0.013
H -1.982 1.471 -2.776
C -0.717 -0.627 0.307
C 0.646 2.044 0.283
C 1.619 2.998 -0.312
H -3.504 0.452 -2.969
H -1.926 1.046 0.756
C -2.676 0.762 -2.348
H -0.277 -1.293 -1.685
H 1.004 -3.266 -0.974
H -3.269 -0.426 -0.741
H 1.210 3.924 -0.699
H 1.152 1.158 0.662
C -0.471 1.671 -0.674
C -0.547 -0.924 1.657
N 1.506 -3.996 1.529
C -0.150 -1.493 -0.628
C -2.539 0.287 -1.110
H 1.272 -4.348 2.442
C 0.167 -2.044 2.066
Br -0.112 2.887 1.902
H 1.546 -4.741 0.853
H 0.015 1.277 -1.572
H -0.969 -0.262 2.403
C 0.568 -2.611 -0.231

Rotational constants (GHz): 0.557, 0.288, 0.249

C=C[C@@H](Br)C[C@H](C=C)c1ccc(N)cc1, C13H16BrN:

31
C=C[C@@H](Br)C[C@H](C=C)c1ccc(N)cc1
H -0.515 -1.306 1.251
H -2.517 0.219 3.920
H 1.689 -0.661 1.122
H 3.985 3.033 -0.548
C -1.927 -0.279 3.165
C -1.807 0.220 1.936
Br -2.448 -1.930 -2.882
H -2.489 -0.014 -0.689
H -2.310 1.148 1.683
H 3.465 0.848 0.336
C 0.079 0.514 0.342
H 0.502 3.437 -1.349
H -2.680 -1.569 0.104
H 1.439 -2.276 -1.603
C -1.941 -0.871 -0.295
H 2.836 4.038 -1.200
C -0.228 1.682 -0.357
C -1.177 -1.538 -1.427
C -1.004 -0.420 0.839
C 2.112 2.254 -0.559
C 2.428 1.089 0.140
N 3.120 3.083 -1.059
C 0.791 -3.026 -1.170
H -1.160 -3.568 -0.599
H -0.461 -0.853 -1.874
C 0.767 2.540 -0.804
H -1.432 -1.200 3.446
H -1.261 1.936 -0.562
C 1.422 0.238 0.581
C -0.516 -2.810 -1.032
H 1.241 -3.957 -0.856

Rotational constants (GHz): 0.575, 0.255, 0.219